Calculated positions (pm) and forces (nN, ±0.014), distorted molecules. Atoms in the order of the SMILES, hydrogens last

COS(=O)(=O)OCCO:

Energy above the relaxed shape: 534 zJ

atom x y z Fx Fy Fz
C1 0.7 -31.7 -242.4 3.947 -3.043 1.124
O2 -78.4 63.6 -176.9 0.148 0.227 -0.116
S3 -167.2 9.4 -62.6 -0.657 -9.081 1.296
O4 -242.2 120.7 -26.6 -1.194 1.882 1.713
O5 -227.4 -121.4 -93.3 2.049 5.200 0.180
O6 -60.0 -42.6 57.0 -1.404 3.471 -2.369
C7 11.3 69.6 114.8 -0.080 5.387 -3.166
C8 109.7 16.9 211.1 -5.635 -7.246 -0.522
O9 186.1 -78.3 142.7 25.197 31.565 18.321
H10 60.4 15.3 -318.8 -0.124 0.703 -0.037
H11 -52.8 -114.0 -283.8 -1.598 -0.252 -0.704
H12 70.3 -84.2 -169.5 -0.923 1.572 -0.999
H13 -60.7 146.1 152.8 0.528 -1.470 0.457
H14 66.0 133.7 32.3 -1.244 -2.594 1.839
H15 49.2 -42.0 286.8 0.782 1.214 -0.590
H16 161.4 85.9 265.0 3.121 3.065 1.359
H17 147.7 -132.5 110.7 -22.914 -30.600 -17.785

C=C(/C=C\[SiH3])C(F)(F)F:

Energy above the relaxed shape: 1422 zJ

atom x y z Fx Fy Fz
C1 -147.6 36.2 -4.3 -28.208 8.025 -13.274
C2 -69.1 -27.2 47.2 26.400 -17.027 17.246
C3 81.3 23.2 71.4 -18.849 -19.723 25.239
C4 137.9 97.1 6.6 21.068 18.083 -22.644
Si5 107.3 111.7 -191.2 -5.903 9.346 9.806
C6 -101.3 -154.9 129.2 23.134 4.007 -4.875
F7 -204.8 -192.1 108.0 -23.623 -8.870 -4.527
F8 -5.7 -272.1 91.6 -2.075 3.281 -0.653
F9 -74.3 -151.5 250.4 1.369 2.247 7.973
H10 -141.1 128.4 -37.0 1.142 6.931 -2.990
H11 -262.6 -9.9 -29.3 4.816 2.069 1.616
H12 109.5 5.4 199.7 -0.775 0.042 -6.106
H13 254.8 114.9 18.3 -4.060 0.497 0.895
H14 221.4 117.0 -245.7 8.714 0.201 -4.642
H15 25.0 15.6 -215.1 -4.909 -6.317 -2.525
H16 25.5 254.1 -200.6 1.759 -2.787 -0.536

C=CO[C@H](/C=C\[S@@](C)=O)CC(=O)O:

Energy above the relaxed shape: 464 zJ

atom x y z Fx Fy Fz
C1 -81.2 201.0 -184.2 -9.954 10.750 9.552
C2 -15.4 107.0 -217.7 12.449 -5.367 -22.332
O3 39.7 -7.5 -202.6 -0.466 -2.845 4.879
C4 1.7 -43.6 -70.0 0.685 -2.680 1.840
C5 80.4 39.3 28.7 0.125 0.006 0.055
C6 52.7 65.3 156.5 -0.038 -0.026 -0.033
S7 -83.4 1.7 250.5 0.016 0.053 0.062
C8 -166.2 160.0 272.7 0.018 -0.037 -0.004
O9 -170.2 -79.5 161.8 -0.013 -0.020 -0.081
C10 26.9 -192.8 -58.2 -0.128 -0.167 0.324
C11 171.6 -231.9 -70.3 -0.008 -0.008 0.023
O12 266.7 -159.5 -56.8 -0.001 0.043 -0.013
O13 184.1 -363.6 -96.0 -0.061 0.021 -0.002
H14 -109.0 291.0 -236.7 0.463 -0.575 -0.331
H15 -116.1 188.2 -82.9 -1.211 1.371 1.044
H16 29.0 128.5 -349.1 -1.935 -0.380 5.079
H17 -105.2 -27.5 -57.2 -0.004 -0.074 -0.043
H18 172.1 80.4 -11.8 -0.011 -0.011 0.014
H19 120.7 124.6 216.6 0.013 -0.004 -0.011
H20 -192.7 199.1 174.8 0.000 0.013 -0.036
H21 -100.1 228.2 325.8 0.015 0.011 0.008
H22 -255.4 140.5 331.7 -0.016 -0.012 0.021
H23 -30.1 -245.4 -134.7 0.010 0.026 0.011
H24 -10.0 -227.3 38.4 0.014 -0.070 -0.020
H25 278.8 -381.5 -99.1 0.042 -0.015 -0.005

CC(=O)CSSC[N+](=O)[O-]:

Energy above the relaxed shape: 42 zJ

atom x y z Fx Fy Fz
C1 206.3 -18.1 111.5 2.924 -1.105 -2.533
C2 61.7 -27.0 105.5 -3.239 -1.062 1.719
O3 -11.7 61.5 144.5 0.258 0.114 -0.544
C4 2.7 -163.7 61.2 0.118 3.866 -2.889
S5 -175.1 -162.7 38.9 -0.315 -0.305 0.466
S6 -204.1 -81.2 -143.6 0.113 0.583 -0.062
C7 -190.5 95.4 -112.7 0.876 -0.462 2.625
N8 -52.6 152.5 -139.6 -0.691 1.878 0.437
O9 40.9 79.3 -153.5 1.710 -2.045 -0.380
O10 -44.1 274.6 -141.1 -0.878 -0.137 0.009
H11 252.6 -109.0 152.1 -0.369 0.235 -0.152
H12 240.1 66.6 166.2 0.141 1.087 0.629
H13 243.6 -9.3 5.5 -0.407 -0.097 1.469
H14 51.3 -188.6 -32.2 0.046 -0.404 -0.559
H15 27.4 -237.2 129.4 0.696 -2.457 2.609
H16 -210.1 119.6 -4.7 0.289 -0.513 -1.719
H17 -254.5 150.7 -175.8 -1.272 0.826 -1.128

COC(=O)[C@H]1CC[C@H](c2ccccc2)C1:

Energy above the relaxed shape: 221 zJ

atom x y z Fx Fy Fz
C1 -80.4 426.2 -193.3 0.039 -0.007 0.006
O2 -64.4 287.5 -224.7 -0.032 0.000 -0.027
C3 37.2 227.3 -160.7 0.071 0.050 0.106
O4 110.8 285.7 -84.8 -0.051 -0.058 -0.082
C5 41.1 79.6 -191.2 0.025 0.023 0.043
C6 181.4 19.3 -167.7 0.002 0.005 0.005
C7 167.0 -77.7 -49.4 -0.006 -0.121 0.054
C8 42.3 -28.8 25.2 0.036 0.286 0.481
C9 -15.1 -125.5 125.0 -0.251 -3.903 -6.467
C10 -57.2 -253.1 86.7 -0.003 -0.744 -1.433
C11 -110.1 -341.7 179.7 -0.032 -0.099 -0.028
C12 -121.9 -304.2 313.2 -0.634 -1.264 0.801
C13 -80.4 -177.7 352.7 -3.186 -6.378 3.520
C14 -34.0 -108.9 252.8 5.684 17.051 4.897
C15 -51.1 7.0 -90.7 -0.086 -0.078 0.018
H16 -100.0 438.8 -87.1 -0.007 0.007 0.001
H17 9.4 481.5 -219.4 -0.003 -0.001 0.002
H18 -164.8 460.0 -252.2 -0.020 -0.004 -0.009
H19 5.4 66.1 -293.1 -0.015 -0.015 0.002
H20 217.9 -30.9 -257.2 -0.008 0.009 0.035
H21 251.1 99.1 -143.2 -0.011 -0.008 0.000
H22 255.3 -80.0 14.3 -0.011 0.005 -0.004
H23 149.6 -179.5 -85.1 -0.001 0.022 0.002
H24 68.1 63.6 77.4 -0.016 0.006 0.107
H25 -48.6 -283.8 -16.8 -0.066 -0.198 -0.046
H26 -142.1 -440.0 148.0 0.006 0.032 0.019
H27 -162.7 -373.2 385.6 -0.073 -0.196 -0.057
H28 -89.0 -147.5 456.1 0.256 0.465 -0.379
H29 4.7 9.2 290.2 -1.609 -4.901 -1.579
H30 -89.2 -84.5 -136.5 0.000 0.005 0.006
H31 -136.9 66.9 -60.3 0.000 0.006 0.011

N#C[C@](O)([SiH3])CCF:

Energy above the relaxed shape: 703 zJ

atom x y z Fx Fy Fz
N1 -123.7 -207.5 -150.0 -13.100 -24.760 -7.623
C2 -78.1 -115.8 -126.8 15.428 26.485 12.005
C3 11.8 -18.2 -35.8 2.784 0.887 -6.713
O4 51.2 96.8 -130.5 0.200 -3.024 2.473
Si5 210.7 -93.1 -10.6 -4.338 1.828 0.989
C6 -45.2 35.2 100.2 16.100 4.338 -7.582
C7 -170.0 70.4 91.1 -9.615 14.458 1.984
F8 -188.4 175.8 -14.8 1.099 -1.379 0.637
H9 -26.3 150.1 -145.2 -0.973 0.359 0.210
H10 267.8 -119.8 -139.6 0.347 -0.283 -0.870
H11 271.0 31.2 51.7 -0.174 -1.392 -0.131
H12 198.3 -217.5 74.1 0.440 0.996 -0.338
H13 28.3 129.3 109.2 -2.334 -3.414 0.892
H14 -16.6 -44.1 149.9 1.168 -5.585 6.510
H15 -226.7 2.6 52.2 -6.612 -6.729 -2.014
H16 -204.8 138.7 173.8 -0.421 -2.786 -0.430